Bond strengths (calculated, isolated molecules, 298.15 K, machine-learned potential, ±0.6 kcal/mol)

CC(C)(C)COC(=O)c1cccc([N+](=O)[O-])c1

bond	radicals formed	bond dissociation enthalpy (kcal/mol)
C-H	CC(C)(C)COC(=O)c1[c]c([N+](=O)[O-])ccc1 + [H] (hydrogen atom)	116.4
C-H	CC(C)(C)COC(=O)c1cc[c]c([N+](=O)[O-])c1 + [H] (hydrogen atom)	115.7
C-H	CC(C)(C)COC(=O)c1[c]ccc([N+](=O)[O-])c1 + [H] (hydrogen atom)	114.7
C-H	CC(C)(C)COC(=O)c1c[c]cc([N+](=O)[O-])c1 + [H] (hydrogen atom)	113.7
C-C	CC(C)(C)CO[C]=O + O=[N+]([O-])c1c[c]ccc1	107.7
C-H	[CH2]C(C)(C)COC(=O)c1cccc([N+](=O)[O-])c1 + [H] (hydrogen atom)	102.7
C-O	CC(C)(C)C[O] + O=[C]c1cccc([N+](=O)[O-])c1	101.5
C-H	CC(C)(C)[CH]OC(=O)c1cccc([N+](=O)[O-])c1 + [H] (hydrogen atom)	98.8
C-O	[CH2]C(C)(C)C + [O]C(=O)c1cccc([N+](=O)[O-])c1	92.9
C-C	C[C](C)C (tert-butyl radical) + [CH2]OC(=O)c1cccc([N+](=O)[O-])c1	88.2
C-C	[CH3] (methyl radical) + C[C](C)COC(=O)c1cccc([N+](=O)[O-])c1	87.9
C-N	CC(C)(C)COC(=O)c1c[c]ccc1 + O=[N+][O-]	73.1

CC(C)(C)COC(=O)c1ccccc1

bond	radicals formed	bond dissociation enthalpy (kcal/mol)
C-H	CC(C)(C)COC(=O)c1[c]cccc1 + [H] (hydrogen atom)	113.5
C-H	CC(C)(C)COC(=O)c1c[c]ccc1 + [H] (hydrogen atom)	112.9
C-H	CC(C)(C)COC(=O)c1cc[c]cc1 + [H] (hydrogen atom)	112.8
C-C	CC(C)(C)CO[C]=O + [c]1ccccc1 (phenyl radical)	107.5
C-H	[CH2]C(C)(C)COC(=O)c1ccccc1 + [H] (hydrogen atom)	102.6
C-O	CC(C)(C)C[O] + O=[C]c1ccccc1	100.0
C-H	CC(C)(C)[CH]OC(=O)c1ccccc1 + [H] (hydrogen atom)	98.6
C-O	[CH2]C(C)(C)C + [O]C(=O)c1ccccc1	90.9
C-C	[CH3] (methyl radical) + C[C](C)COC(=O)c1ccccc1	87.9
C-C	C[C](C)C (tert-butyl radical) + [CH2]OC(=O)c1ccccc1	87.6

CC(C)(C)c1cccc(C(=O)OCC(F)(F)F)c1

bond	radicals formed	bond dissociation enthalpy (kcal/mol)
C-F	CC(C)(C)c1cccc(C(=O)OC[C](F)F)c1 + [F] (fluorine atom)	126.9
C-H	CC(C)(C)c1cc[c]c(C(=O)OCC(F)(F)F)c1 + [H] (hydrogen atom)	114.3
C-H	CC(C)(C)c1c[c]cc(C(=O)OCC(F)(F)F)c1 + [H] (hydrogen atom)	112.9
C-H	CC(C)(C)c1[c]c(C(=O)OCC(F)(F)F)ccc1 + [H] (hydrogen atom)	112.5
C-H	CC(C)(C)c1[c]ccc(C(=O)OCC(F)(F)F)c1 + [H] (hydrogen atom)	111.5
C-C	CC(C)(C)c1c[c]ccc1 + O=[C]OCC(F)(F)F	109.8
C-H	[CH2]C(C)(C)c1cccc(C(=O)OCC(F)(F)F)c1 + [H] (hydrogen atom)	102.3
C-O	CC(C)(C)c1cccc([C]=O)c1 + [O]CC(F)(F)F	100.5
C-H	CC(C)(C)c1cccc(C(=O)O[CH]C(F)(F)F)c1 + [H] (hydrogen atom)	99.4
C-C	C[C](C)C (tert-butyl radical) + O=C(OCC(F)(F)F)c1c[c]ccc1	99.3
C-C	[CH2]OC(=O)c1cccc(C(C)(C)C)c1 + F[C](F)F	96.3
C-O	CC(C)(C)c1cccc(C([O])=O)c1 + [CH2]C(F)(F)F	87.8
C-C	[CH3] (methyl radical) + C[C](C)c1cccc(C(=O)OCC(F)(F)F)c1	76.2

CC(C)(C)c1cccc(C(=O)OCC2CC2)c1

bond	radicals formed	bond dissociation enthalpy (kcal/mol)
C-H	CC(C)(C)c1cc[c]c(C(=O)OCC2CC2)c1 + [H] (hydrogen atom)	113.9
C-H	CC(C)(C)c1c[c]cc(C(=O)OCC2CC2)c1 + [H] (hydrogen atom)	112.6
C-H	CC(C)(C)c1[c]c(C(=O)OCC2CC2)ccc1 + [H] (hydrogen atom)	112.3
C-H	CC(C)(C)c1[c]ccc(C(=O)OCC2CC2)c1 + [H] (hydrogen atom)	111.4
C-H	CC(C)(C)c1cccc(C(=O)OCC2[CH]C2)c1 + [H] (hydrogen atom)	109.0
C-C	CC(C)(C)c1c[c]ccc1 + O=[C]OCC1CC1	107.4
C-H	CC(C)(C)c1cccc(C(=O)OC[C]2CC2)c1 + [H] (hydrogen atom)	107.3
C-H	[CH2]C(C)(C)c1cccc(C(=O)OCC2CC2)c1 + [H] (hydrogen atom)	102.0
C-O	CC(C)(C)c1cccc([C]=O)c1 + [O]CC1CC1	100.1
C-C	C[C](C)C (tert-butyl radical) + O=C(OCC1CC1)c1c[c]ccc1	98.9
C-C	[CH2]OC(=O)c1cccc(C(C)(C)C)c1 + [CH]1CC1	98.6
C-H	CC(C)(C)c1cccc(C(=O)O[CH]C2CC2)c1 + [H] (hydrogen atom)	95.7
C-O	CC(C)(C)c1cccc(C([O])=O)c1 + [CH2]C1CC1	86.7
C-C	[CH3] (methyl radical) + C[C](C)c1cccc(C(=O)OCC2CC2)c1	76.3

CC(C)(C)c1cccc(C(=O)OCCN)c1

bond	radicals formed	bond dissociation enthalpy (kcal/mol)
C-H	CC(C)(C)c1cc[c]c(C(=O)OCCN)c1 + [H] (hydrogen atom)	113.7
C-H	CC(C)(C)c1c[c]cc(C(=O)OCCN)c1 + [H] (hydrogen atom)	112.6
C-H	CC(C)(C)c1[c]c(C(=O)OCCN)ccc1 + [H] (hydrogen atom)	112.1
C-H	CC(C)(C)c1[c]ccc(C(=O)OCCN)c1 + [H] (hydrogen atom)	111.4
C-C	CC(C)(C)c1c[c]ccc1 + NCCO[C]=O	107.5
C-H	[CH2]C(C)(C)c1cccc(C(=O)OCCN)c1 + [H] (hydrogen atom)	102.0
N-H	CC(C)(C)c1cccc(C(=O)OCC[NH])c1 + [H] (hydrogen atom)	100.9
C-O	CC(C)(C)c1cccc([C]=O)c1 + NCC[O]	100.2
C-C	C[C](C)C (tert-butyl radical) + NCCOC(=O)c1c[c]ccc1	98.9
C-H	CC(C)(C)c1cccc(C(=O)O[CH]CN)c1 + [H] (hydrogen atom)	97.9
C-O	CC(C)(C)c1cccc(C([O])=O)c1 + [CH2]CN	90.0
C-H	CC(C)(C)c1cccc(C(=O)OC[CH]N)c1 + [H] (hydrogen atom)	89.1
C-N	[CH2]COC(=O)c1cccc(C(C)(C)C)c1 + [NH2] (amino radical)	86.9
C-C	[CH2]OC(=O)c1cccc(C(C)(C)C)c1 + [CH2]N	82.6
C-C	[CH3] (methyl radical) + C[C](C)c1cccc(C(=O)OCCN)c1	76.4

CC(C)(C)c1cccc(C(=O)OCCO)c1

bond	radicals formed	bond dissociation enthalpy (kcal/mol)
C-H	CC(C)(C)c1cc[c]c(C(=O)OCCO)c1 + [H] (hydrogen atom)	114.0
C-H	CC(C)(C)c1c[c]cc(C(=O)OCCO)c1 + [H] (hydrogen atom)	112.7
C-H	CC(C)(C)c1[c]c(C(=O)OCCO)ccc1 + [H] (hydrogen atom)	112.2
C-H	CC(C)(C)c1[c]ccc(C(=O)OCCO)c1 + [H] (hydrogen atom)	111.5
C-C	CC(C)(C)c1c[c]ccc1 + O=[C]OCCO	108.2
O-H	CC(C)(C)c1cccc(C(=O)OCC[O])c1 + [H] (hydrogen atom)	106.8
C-H	[CH2]C(C)(C)c1cccc(C(=O)OCCO)c1 + [H] (hydrogen atom)	102.1
C-O	CC(C)(C)c1cccc([C]=O)c1 + [O]CCO	100.4
C-H	CC(C)(C)c1cccc(C(=O)O[CH]CO)c1 + [H] (hydrogen atom)	99.2
C-C	C[C](C)C (tert-butyl radical) + O=C(OCCO)c1c[c]ccc1	99.1
C-O	[CH2]COC(=O)c1cccc(C(C)(C)C)c1 + [OH] (hydroxyl radical)	95.7
C-H	CC(C)(C)c1cccc(C(=O)OC[CH]O)c1 + [H] (hydrogen atom)	91.2
C-O	CC(C)(C)c1cccc(C([O])=O)c1 + [CH2]CO	90.3
C-C	[CH2]OC(=O)c1cccc(C(C)(C)C)c1 + [CH2]O	87.2
C-C	[CH3] (methyl radical) + C[C](C)c1cccc(C(=O)OCCO)c1	76.0

CC(C)(C)c1cccc(C(=O)OCF)c1

bond	radicals formed	bond dissociation enthalpy (kcal/mol)
C-F	[CH2]OC(=O)c1cccc(C(C)(C)C)c1 + [F] (fluorine atom)	114.6
C-H	CC(C)(C)c1cc[c]c(C(=O)OCF)c1 + [H] (hydrogen atom)	114.1
C-H	CC(C)(C)c1c[c]cc(C(=O)OCF)c1 + [H] (hydrogen atom)	112.8
C-H	CC(C)(C)c1[c]c(C(=O)OCF)ccc1 + [H] (hydrogen atom)	112.4
C-H	CC(C)(C)c1[c]ccc(C(=O)OCF)c1 + [H] (hydrogen atom)	111.5
C-C	CC(C)(C)c1c[c]ccc1 + O=[C]OCF	108.0
C-H	[CH2]C(C)(C)c1cccc(C(=O)OCF)c1 + [H] (hydrogen atom)	102.1
C-H	CC(C)(C)c1cccc(C(=O)O[CH]F)c1 + [H] (hydrogen atom)	101.2
C-C	C[C](C)C (tert-butyl radical) + O=C(OCF)c1c[c]ccc1	99.2
C-O	CC(C)(C)c1cccc([C]=O)c1 + [O]CF	94.9
C-O	CC(C)(C)c1cccc(C([O])=O)c1 + [CH2]F	93.5
C-C	[CH3] (methyl radical) + C[C](C)c1cccc(C(=O)OCF)c1	76.2

CC(C)(C)c1cccc(C(=O)OCN)c1

bond	radicals formed	bond dissociation enthalpy (kcal/mol)
C-H	CC(C)(C)c1cc[c]c(C(=O)OCN)c1 + [H] (hydrogen atom)	114.0
C-H	CC(C)(C)c1c[c]cc(C(=O)OCN)c1 + [H] (hydrogen atom)	112.6
C-H	CC(C)(C)c1[c]c(C(=O)OCN)ccc1 + [H] (hydrogen atom)	112.4
C-H	CC(C)(C)c1[c]ccc(C(=O)OCN)c1 + [H] (hydrogen atom)	111.4
C-C	CC(C)(C)c1c[c]ccc1 + NCO[C]=O	107.9
N-H	CC(C)(C)c1cccc(C(=O)OC[NH])c1 + [H] (hydrogen atom)	105.1
C-H	[CH2]C(C)(C)c1cccc(C(=O)OCN)c1 + [H] (hydrogen atom)	102.7
C-O	CC(C)(C)c1cccc([C]=O)c1 + NC[O]	101.0
C-C	C[C](C)C (tert-butyl radical) + NCOC(=O)c1c[c]ccc1	98.9
C-H	CC(C)(C)c1cccc(C(=O)O[CH]N)c1 + [H] (hydrogen atom)	98.2
C-N	[CH2]OC(=O)c1cccc(C(C)(C)C)c1 + [NH2] (amino radical)	91.7
C-O	CC(C)(C)c1cccc(C([O])=O)c1 + [CH2]N	88.4
C-C	[CH3] (methyl radical) + C[C](C)c1cccc(C(=O)OCN)c1	76.1